## Electron affinities of radicals, computed (gas phase, 298.15 K, machine-learned potential, ±0.02 eV)

radical,anion,electron affinity (eV)
CCCN[CH]C(=O)O,CCCN[CH-]C(=O)O,1.075
CCC[N]CC(=O)OC,CCC[N-]CC(=O)OC,1.164
CCCN[CH]C(=O)OC,CCCN[CH-]C(=O)OC,0.985
CCC[N]CC(C)=O,CCC[N-]CC(C)=O,1.291
CCCN[CH]C(C)=O,CCCN[CH-]C(C)=O,1.089
[CH2]C(=O)CNCCC,[CH2-]C(=O)CNCCC,2.054
CCC[N]CC(F)(F)F,CCC[N-]CC(F)(F)F,1.377
CCC[N]CC(N)=O,CCC[N-]CC(N)=O,1.398
CCCN[CH]C(N)=O,CCCN[CH-]C(N)=O,1.125
CCCNCC([NH])=O,CCCNCC([NH-])=O,3.012
CCC[N]CC1CC1,CCC[N-]CC1CC1,0.904
CCC[N]CCC,CCC[N-]CCC,0.836
CCC[N]CN,CCC[N-]CN,0.947
CCCNC[NH],CCCNC[NH-],0.980
CCC[N]CN(C)C,CCC[N-]CN(C)C,1.024
CCC[N]CO,CCC[N-]CO,1.274
CCCNC[O],CCCNC[O-],2.007
[CH2]C(=O)OCNCCC,[CH2-]C(=O)OCNCCC,1.896